Bond dissociation enthalpies of Cc1nc2c(o1)CC2C(N)=O, calculated (gas phase, 298.15 K, some bonds left out, machine-learned potential, ±0.02 eV)

bond: radicals formed, bond dissociation enthalpy (eV)
- C-C: methyl radical ([CH3]) + NC(=O)C1Cc2o[c]nc21, 4.920
- C-N: Cc1nc2c(o1)CC2[C]=O + amino radical ([NH2]), 4.350
- C-H: [CH2]c1nc2c(o1)CC2C(N)=O + hydrogen atom ([H]), 3.836
- C-H: Cc1nc2c(o1)[CH]C2C(N)=O + hydrogen atom ([H]), 4.015
- C-H: Cc1nc2c(o1)C[C]2C(N)=O + hydrogen atom ([H]), 3.890
- N-H: Cc1nc2c(o1)CC2C([NH])=O + hydrogen atom ([H]), 4.937